## Conformers (computed, gas phase, atoms numbered as in the SMILES, hydrogens last, ±0.1 kcal/mol)

### COc1ccc(N)cn1

conformer,shape,ΔE (kcal/mol)
1,C1-O2-C3-C4 179°; C5-C6-N7-H15 35°,0.00
2,C1-O2-C3-C4 0°; C5-C6-N7-H15 -32°,3.96

### C#C[C@@H]1COC[C@@]1(CNc1ccsc1)/N=C/c1cnccn1

conformer,shape,ΔE (kcal/mol)
1,C6-C7-C8-N9 -176°; C7-C8-N9-C10 -180°; C8-N9-C10-C11 169°; C6-C7-N15-C16 16°; N15-C16-C17-C18 3°,0.00
2,C6-C7-C8-N9 67°; C7-C8-N9-C10 -178°; C8-N9-C10-C11 -169°; C6-C7-N15-C16 15°; N15-C16-C17-C18 1°,0.06
3,C6-C7-C8-N9 68°; C7-C8-N9-C10 107°; C8-N9-C10-C11 -26°; C6-C7-N15-C16 -34°; N15-C16-C17-C18 2°,1.19
4,C6-C7-C8-N9 66°; C7-C8-N9-C10 109°; C8-N9-C10-C11 -26°; C6-C7-N15-C16 -37°; N15-C16-C17-C18 0°,2.10
5,C6-C7-C8-N9 68°; C7-C8-N9-C10 -179°; C8-N9-C10-C11 -169°; C6-C7-N15-C16 61°; N15-C16-C17-C18 -6°,2.22